**Reaction enthalpies from bond strengths, calculated (gas phase, 298.15 K, bond dissociation enthalpies in kcal/mol, ±0.5 kcal/mol)**

NC(=O)CC(N)CBr + bromine (BrBr) -> NC(=O)CBr + NC(Br)CBr; broken C-C in NC(=O)CC(N)CBr 76.0, Br-Br in bromine (BrBr) 46.0; formed C-Br in NC(=O)CBr 66.2, C-Br in NC(Br)CBr 61.2; ΔH 122.0 - 127.4 = -5.4 kcal/mol